Calculated imine formation with methylamine with CN by substituent (gas phase, 298.15 K, ±0.7 kcal/mol)

| substituent | molecule | product | reaction enthalpy (kcal/mol) |
| --- | --- | --- | --- |
| methylsulfonyl | CC(=O)NCC(=O)CS(C)(=O)=O | CN=C(CNC(C)=O)CS(C)(=O)=O + O | -2.9 |
| carbamoyl | CC(=O)NCC(=O)CC(N)=O | CN=C(CNC(C)=O)CC(N)=O + O | -4.0 |
| phenyl | CC(=O)NCC(=O)Cc1ccccc1 | CN=C(CNC(C)=O)Cc1ccccc1 + O | -1.2 |
| mercapto | CC(=O)NCC(=O)CS | CN=C(CS)CNC(C)=O + O | -0.7 |
| amino | CC(=O)NCC(=O)CN | CN=C(CN)CNC(C)=O + O | 0.7 |